# Conformers, computed (isolated molecules, atoms numbered as in the SMILES, hydrogens last, ±0.004 eV)

## C#CCC(=O)C[S@](C)=O

| conformer | shape | ΔE (eV) |
| --- | --- | --- |
| 1 | C2-C3-C4-O5 -127°; C3-C4-C6-S7 85°; C4-C6-S7-C8 66° | 0.000 |
| 2 | C2-C3-C4-O5 -3°; C3-C4-C6-S7 82°; C4-C6-S7-C8 58° | 0.045 |
| 3 | C2-C3-C4-O5 -1°; C3-C4-C6-S7 81°; C4-C6-S7-C8 57° | 0.045 |
| 4 | C2-C3-C4-O5 123°; C3-C4-C6-S7 -88°; C4-C6-S7-C8 172° | 0.070 |

## CC(C)[C@](N)(O)C[N+](=O)[O-]

| conformer | shape | ΔE (eV) |
| --- | --- | --- |
| 1 | C1-C2-C4-N5 60°; C2-C4-N5-H18 -55°; C2-C4-O6-H20 -75°; C2-C4-C7-N8 53°; C4-C7-N8-O9 55°; hydrogen bond O6-H···O9 2.01 Å | 0.000 |
| 2 | C1-C2-C4-N5 -64°; C2-C4-N5-H18 -176°; C2-C4-O6-H20 -177°; C2-C4-C7-N8 179°; C4-C7-N8-O9 163°; hydrogen bond O6-H···O10 2.05 Å | 0.015 |
| 3 | C1-C2-C4-N5 -64°; C2-C4-N5-H18 -50°; C2-C4-O6-H20 -86°; C2-C4-C7-N8 62°; C4-C7-N8-O9 -122°; hydrogen bond O6-H···O10 1.98 Å | 0.051 |
| 4 | C1-C2-C4-N5 -176°; C2-C4-N5-H18 50°; C2-C4-O6-H20 -169°; C2-C4-C7-N8 -172°; C4-C7-N8-O9 -60°; hydrogen bond O6-H···O9 2.02 Å | 0.057 |
| 5 | C1-C2-C4-N5 -54°; C2-C4-N5-H18 62°; C2-C4-O6-H20 -173°; C2-C4-C7-N8 -173°; C4-C7-N8-O9 -63°; hydrogen bond O6-H···O9 2.08 Å | 0.064 |

## N/C=C/[C@H](O)Oc1ccccc1

| conformer | shape | ΔE (eV) |
| --- | --- | --- |
| 1 | H13-N1-C2-C3 153°; C2-C3-C4-O5 128°; C3-C4-O5-H18 -49°; C3-C4-O6-C7 -164°; C4-O6-C7-C8 -14° | 0.000 |
| 2 | H13-N1-C2-C3 -153°; C2-C3-C4-O5 -22°; C3-C4-O5-H18 -56°; C3-C4-O6-C7 -162°; C4-O6-C7-C8 -14° | 0.013 |
| 3 | H13-N1-C2-C3 150°; C2-C3-C4-O5 -107°; C3-C4-O5-H18 -46°; C3-C4-O6-C7 -163°; C4-O6-C7-C8 165° | 0.038 |
| 4 | H13-N1-C2-C3 -19°; C2-C3-C4-O5 -112°; C3-C4-O5-H18 -49°; C3-C4-O6-C7 -163°; C4-O6-C7-C8 -12° | 0.042 |

## N/C=C\[C@H](O)Oc1ccccc1

| conformer | shape | ΔE (eV) |
| --- | --- | --- |
| 1 | H13-N1-C2-C3 25°; C2-C3-C4-O5 -51°; C3-C4-O5-H18 -50°; C3-C4-O6-C7 -164°; C4-O6-C7-C8 -13°; hydrogen bond N1-H···O5 2.24 Å | 0.000 |
| 2 | H13-N1-C2-C3 157°; C2-C3-C4-O5 103°; C3-C4-O5-H18 -41°; C3-C4-O6-C7 -163°; C4-O6-C7-C8 -14° | 0.021 |
| 3 | H13-N1-C2-C3 -21°; C2-C3-C4-O5 3°; C3-C4-O5-H18 179°; C3-C4-O6-C7 53°; C4-O6-C7-C8 -162°; hydrogen bond N1-H···O5 2.05 Å | 0.069 |

## CC(=O)c1cc(N(C)C)ccc1C1CC1

| conformer | shape | ΔE (eV) |
| --- | --- | --- |
| 1 | C1-C2-C4-C5 25°; C5-C6-N7-C8 161°; C11-C12-C13-C14 -107° | 0.000 |
| 2 | C1-C2-C4-C5 -143°; C5-C6-N7-C8 -20°; C11-C12-C13-C14 -113° | 0.008 |
| 3 | C1-C2-C4-C5 -142°; C5-C6-N7-C8 161°; C11-C12-C13-C14 -114° | 0.011 |

## Fc1cccc(/C=C\CCc2ccccc2)c1

| conformer | shape | ΔE (eV) |
| --- | --- | --- |
| 1 | C5-C6-C7-C8 -54°; C7-C8-C9-C10 -98°; C8-C9-C10-C11 66°; C9-C10-C11-C12 76° | 0.000 |
| 2 | C5-C6-C7-C8 -128°; C7-C8-C9-C10 99°; C8-C9-C10-C11 -67°; C9-C10-C11-C12 -76° | 0.017 |
| 3 | C5-C6-C7-C8 -89°; C7-C8-C9-C10 -112°; C8-C9-C10-C11 67°; C9-C10-C11-C12 -96° | 0.025 |
| 4 | C5-C6-C7-C8 145°; C7-C8-C9-C10 -133°; C8-C9-C10-C11 -178°; C9-C10-C11-C12 -84° | 0.066 |
| 5 | C5-C6-C7-C8 43°; C7-C8-C9-C10 129°; C8-C9-C10-C11 64°; C9-C10-C11-C12 -103° | 0.071 |